Computed positions (Å), relaxed molecules. Atoms in no particular order

atom x y z
C1 -0.20 0.51 -0.51
C2 -1.64 -0.97 0.90
H3 -2.01 -1.24 1.87
H4 0.24 -1.33 -1.52
C5 0.85 -1.07 1.22
H6 1.32 1.69 1.39
H7 -0.27 -0.05 -2.61
H8 0.91 -1.90 0.51
H9 -2.01 -1.86 -2.22
H10 -2.56 -0.23 -1.99
H11 1.33 1.12 -2.73
H12 0.48 2.91 0.42
H13 0.43 2.53 -2.14
H14 1.77 -0.49 1.10
H15 -3.26 -1.87 -0.06
C16 -0.35 -0.19 0.85
H17 -0.99 1.28 -0.57
C18 -0.45 -0.49 -1.63
H19 -0.43 0.58 1.62
C20 1.29 2.16 0.41
H21 2.23 2.68 0.26
H22 1.66 -2.19 2.89
C23 0.77 -1.62 2.64
H24 -0.09 -2.28 2.77
C25 1.26 1.84 -1.92
H26 0.68 -0.81 3.36
C27 -2.33 -1.32 -0.19
C28 -1.90 -0.99 -1.58
H29 2.18 2.42 -1.91
N30 1.11 1.17 -0.64

Bonds of each atom but hydrogen, with their lengths:
C1: C16 1.54, H17 1.10, C18 1.52, N30 1.47
C2: H3 1.07, C16 1.51, C27 1.34
C5: H8 1.09, H14 1.09, C16 1.53, C23 1.52
C16: C1 1.54, C2 1.51, C5 1.53, H19 1.09
C18: C1 1.52, H4 1.09, H7 1.09, C28 1.53
C20: H6 1.09, H12 1.10, H21 1.08, N30 1.45
C23: C5 1.52, H22 1.09, H24 1.09, H26 1.09
C25: H11 1.09, H13 1.10, H29 1.09, N30 1.45
C27: C2 1.34, H15 1.09, C28 1.49
C28: H9 1.09, H10 1.09, C18 1.53, C27 1.49
N30: C1 1.47, C20 1.45, C25 1.45

Double bond: C2=C27

SMILES: CC[C@@H]1C=CCC[C@@H]1N(C)C

Atoms in the order of the SMILES: C23, C5, C16, C2, C27, C28, C18, C1, N30, C25, C20


atom x y z
N1 -0.50 2.04 0.30
H2 -1.51 1.97 0.31
H3 1.16 0.99 -0.28
H4 -0.26 -2.76 0.97
C5 0.08 0.87 -0.27
H6 -0.24 -2.11 -1.37
H7 -0.28 0.77 -1.30
H8 1.74 -1.84 -0.06
O9 -0.26 -0.31 0.46
Si10 0.26 -1.79 -0.01
H11 -0.19 2.17 1.25

Bonds of each atom but hydrogen, with their lengths:
N1: H2 1.01, C5 1.42, H11 1.01
C5: N1 1.42, H3 1.09, H7 1.10, O9 1.43
O9: C5 1.43, Si10 1.64
Si10: H4 1.47, H6 1.48, H8 1.48, O9 1.64

SMILES: NCO[SiH3]

Atoms in the order of the SMILES: N1, C5, O9, Si10